## Computed electron affinities of radicals (gas phase, 298.15 K, from a machine-learned potential, ±2 kJ/mol)

| radical | anion | electron affinity (kJ/mol) |
| --- | --- | --- |
| COC[C](C(=O)NCS)N(C)C | COC[C-](C(=O)NCS)N(C)C | 160.9 |
| COCC(C(=O)[N]CS)N(C)C | COCC(C(=O)[N-]CS)N(C)C | 305.0 |
| COCC(C(=O)NC[S])N(C)C | COCC(C(=O)NC[S-])N(C)C | 238.3 |
| [NH]Cc1cc(Cl)no1 | [NH-]Cc1cc(Cl)no1 | 144.5 |